Electron affinities of radicals, computed (isolated molecules, 298.15 K, ±0.6 kcal/mol)

{"radical": "Cc1ccc([NH])cc1", "anion": "Cc1ccc([NH-])cc1", "electron_affinity_kcal_per_mol": 34.6}
{"radical": "COP(=O)(CC([O])COC(C)=O)OC", "anion": "COP(=O)(CC([O-])COC(C)=O)OC", "electron_affinity_kcal_per_mol": 62.2}
{"radical": "[CH2]C(=O)OCC(O)CP(=O)(OC)OC", "anion": "[CH2-]C(=O)OCC(O)CP(=O)(OC)OC", "electron_affinity_kcal_per_mol": 50.6}